Computed conformers (gas phase, atoms numbered as in the SMILES, hydrogens last, machine-learned potential, ±0.1 kcal/mol)

O/N=C(\Cc1ccco1)C1CC1:

conformer,shape,energy above the lowest (kcal/mol)
1,H13-O1-N2-C3 -179°; N2-C3-C4-C5 140°; C3-C4-C5-C6 110°; N2-C3-C10-C11 -9°,0.00
2,H13-O1-N2-C3 -180°; N2-C3-C4-C5 -93°; C3-C4-C5-C6 104°; N2-C3-C10-C11 -77°,0.17
3,H13-O1-N2-C3 -178°; N2-C3-C4-C5 -107°; C3-C4-C5-C6 90°; N2-C3-C10-C11 9°,0.19
4,H13-O1-N2-C3 -179°; N2-C3-C4-C5 -98°; C3-C4-C5-C6 14°; N2-C3-C10-C11 -72°,0.28
5,H13-O1-N2-C3 179°; N2-C3-C4-C5 102°; C3-C4-C5-C6 -16°; N2-C3-C10-C11 5°,0.30

CCC(C)(C)N(C(=O)c1nc2ccccc2[nH]1)c1ncc[nH]1:

conformer,shape,energy above the lowest (kcal/mol)
1,C1-C2-C3-C4 -71°; C2-C3-N6-C7 55°; C3-N6-C7-O8 -1°; N6-C7-C9-N10 20°; C3-N6-C18-N19 -81°,0.00
2,C1-C2-C3-C4 173°; C2-C3-N6-C7 58°; C3-N6-C7-O8 -1°; N6-C7-C9-N10 -16°; C3-N6-C18-N19 87°,0.94
3,C1-C2-C3-C4 64°; C2-C3-N6-C7 61°; C3-N6-C7-O8 1°; N6-C7-C9-N10 21°; C3-N6-C18-N19 -80°,1.41
4,C1-C2-C3-C4 58°; C2-C3-N6-C7 -175°; C3-N6-C7-O8 -2°; N6-C7-C9-N10 -23°; C3-N6-C18-N19 79°,1.69
5,C1-C2-C3-C4 -174°; C2-C3-N6-C7 -175°; C3-N6-C7-O8 9°; N6-C7-C9-N10 -114°; C3-N6-C18-N19 63°,5.73

CC#CC1=C[C@@H]1c1ccc(N)cc1:

conformer,shape,energy above the lowest (kcal/mol)
1,C5-C6-C7-C8 149°; C9-C10-N11-H21 156°,0.00
2,C5-C6-C7-C8 153°; C9-C10-N11-H21 156°,0.01
3,C5-C6-C7-C8 149°; C9-C10-N11-H21 -27°,0.01
4,C5-C6-C7-C8 -28°; C9-C10-N11-H21 156°,0.02

O=S(=O)(NC(F)F)c1ccc2ccccc2c1:

conformer,shape,energy above the lowest (kcal/mol)
1,O1-S2-N4-C5 173°; S2-N4-C5-F6 86°; O1-S2-C8-C9 33°,0.00
2,O1-S2-N4-C5 168°; S2-N4-C5-F6 87°; O1-S2-C8-C9 -166°,0.03

c1cncc(C[C@@H]2CCO[C@@H]3CC[C@@H]23)c1:

conformer,shape,energy above the lowest (kcal/mol)
1,C4-C5-C6-C7 78°; C5-C6-C7-C8 179°; C6 on C7 equatorial; C12 on C11 equatorial; C13 on C14 equatorial,0.00
2,C4-C5-C6-C7 104°; C5-C6-C7-C8 -65°; C6 on C7 equatorial; C12 on C11 equatorial; C13 on C14 equatorial,0.40
3,C4-C5-C6-C7 -76°; C5-C6-C7-C8 -64°; C6 on C7 equatorial; C12 on C11 equatorial; C13 on C14 equatorial,0.50
4,C4-C5-C6-C7 -95°; C5-C6-C7-C8 64°; C6 on C7 equatorial; C12 on C11 equatorial; C13 on C14 equatorial,0.76
5,C4-C5-C6-C7 85°; C5-C6-C7-C8 63°; C6 on C7 equatorial; C12 on C11 equatorial; C13 on C14 equatorial,0.79

c1cncc(C[C@@H]2CCO[C@@H]3CC[C@H]23)c1:

conformer,shape,energy above the lowest (kcal/mol)
1,C4-C5-C6-C7 74°; C5-C6-C7-C8 -174°; C6 on C7 equatorial; C12 on C11 axial; C13 on C14 axial,0.00
2,C4-C5-C6-C7 -78°; C5-C6-C7-C8 -60°; C6 on C7 equatorial; C12 on C11 axial; C13 on C14 axial,0.33
3,C4-C5-C6-C7 100°; C5-C6-C7-C8 64°; C6 on C7 equatorial; C12 on C11 axial; C13 on C14 axial,1.75
4,C4-C5-C6-C7 105°; C5-C6-C7-C8 -66°,4.11
5,C4-C5-C6-C7 -104°; C5-C6-C7-C8 -172°,4.53